Relaxed molecules, computed positions (Å). Atoms in the order of the SMILES, hydrogens last

CO/C=C(/C)B(O)O

Positions:
C1 1.886 -2.067 -0.378
O2 0.628 -1.420 -0.288
C3 0.693 -0.055 -0.396
C4 -0.314 0.747 -0.032
C5 -0.165 2.231 -0.241
B6 -1.628 0.188 0.599
O7 -1.858 -1.136 0.829
O8 -2.594 1.089 0.945
H9 1.694 -3.134 -0.355
H10 2.524 -1.791 0.462
H11 2.383 -1.809 -1.314
H12 1.621 0.316 -0.823
H13 -0.288 2.768 0.699
H14 0.811 2.481 -0.657
H15 -0.932 2.606 -0.918
H16 -1.105 -1.661 0.539
H17 -3.356 0.649 1.327

C3=C4 E: O2 and C5 on opposite sides

[N-]=[N+]=CC[C@H](O)CCO

Positions:
N1 -3.050 -0.962 -2.020
N2 -2.774 -0.587 -0.977
C3 -2.445 -0.129 0.190
C4 -1.445 0.979 0.304
C5 -0.027 0.503 0.608
O6 0.715 1.668 0.922
C7 0.579 -0.261 -0.561
C8 1.880 -0.953 -0.217
O9 2.832 0.042 0.171
H10 -2.895 -0.636 1.027
H11 -1.745 1.656 1.104
H12 -1.425 1.566 -0.616
H13 -0.066 -0.164 1.481
H14 1.646 1.427 0.880
H15 0.738 0.434 -1.388
H16 -0.124 -1.027 -0.895
H17 2.252 -1.509 -1.080
H18 1.719 -1.656 0.605
H19 3.635 -0.392 0.461

C5 [C@H]: H13, O6, C7 anticlockwise seen from C4

O=CC[C@H](COc1ccccc1)[C@@H]1CO1

Positions:
O1 -2.621 1.014 -2.238
C2 -2.891 0.001 -1.638
C3 -2.538 -0.256 -0.200
C4 -1.685 0.834 0.437
C5 -0.273 0.861 -0.124
O6 0.296 -0.427 0.083
C7 1.564 -0.627 -0.369
C8 2.343 0.356 -0.972
C9 3.631 0.038 -1.403
C10 4.143 -1.239 -1.237
C11 3.355 -2.215 -0.630
C12 2.074 -1.915 -0.197
C13 -1.651 0.666 1.932
C14 -2.584 1.391 2.791
O15 -1.223 1.814 2.666
H16 -3.446 -0.811 -2.139
H17 -2.042 -1.228 -0.142
H18 -3.485 -0.370 0.338
H19 -2.127 1.808 0.218
H20 -0.291 1.097 -1.189
H21 0.311 1.619 0.403
H22 1.967 1.357 -1.112
H23 4.231 0.806 -1.870
H24 5.141 -1.476 -1.577
H25 3.740 -3.217 -0.496
H26 1.450 -2.660 0.275
H27 -1.233 -0.267 2.296
H28 -3.309 2.054 2.334
H29 -2.848 0.990 3.760

C4 [C@H]: H19, C5, C13 anticlockwise seen from C3